Distorted molecules, computed forces (hartree/bohr, ±0.00018) and positions (bohr). Atoms in the order of the SMILES, hydrogens last

C#CCC[C@@H](F)c1ccc(F)cc1

Energy above the relaxed shape: 0.0110 hartree

atom,Fx (hartree/bohr),Fy (hartree/bohr),Fz (hartree/bohr),x (bohr),y (bohr),z (bohr)
C1,-0.0004,0.0001,-0.0007,6.401,0.963,2.729
C2,0.0006,0.0000,0.0008,5.219,1.038,0.782
C3,-0.0002,0.0002,0.0002,3.736,1.175,-1.547
C4,0.0003,0.0001,-0.0003,1.660,3.185,-1.427
C5,-0.0006,0.0010,-0.0010,-0.216,2.729,0.696
F6,0.0004,-0.0001,0.0002,-1.928,4.736,0.658
C7,-0.0037,-0.0057,-0.0013,-1.630,0.286,0.432
C8,0.0007,0.0004,0.0006,-0.887,-1.835,1.802
C9,-0.0022,0.0042,-0.0031,-2.108,-4.141,1.481
C10,-0.0221,0.0166,-0.0247,-4.090,-4.267,-0.213
F11,0.0009,-0.0055,0.0027,-5.288,-6.480,-0.531
C12,0.1078,0.0127,0.0887,-5.018,-2.207,-1.695
C13,-0.0245,-0.0190,-0.0151,-3.637,0.088,-1.263
H14,0.0000,-0.0001,0.0000,7.469,0.894,4.426
H15,-0.0001,-0.0003,-0.0001,2.903,-0.672,-1.921
H16,0.0001,0.0001,-0.0002,4.997,1.596,-3.118
H17,0.0000,0.0000,0.0000,0.629,3.198,-3.213
H18,-0.0001,-0.0002,0.0002,2.500,5.047,-1.158
H19,-0.0001,-0.0003,0.0003,0.747,2.792,2.516
H20,-0.0003,0.0001,-0.0003,0.668,-1.692,3.126
H21,-0.0006,-0.0002,-0.0005,-1.559,-5.805,2.525
H22,-0.0573,-0.0065,-0.0472,-6.461,-2.383,-2.882
H23,0.0017,0.0023,0.0007,-4.238,1.738,-2.308

Bond to hydrogen, length, relaxed length, force on H away from its neighbour:
C1–H14 2.006 2.006 0.0000
C3–H15 2.060 2.060 0.0003
C3–H16 2.058 2.058 0.0002
C4–H17 2.062 2.062 0.0000
C4–H18 2.060 2.060 -0.0002
C5–H19 2.060 2.060 0.0002
C8–H20 2.047 2.047 -0.0004
C9–H21 2.040 2.040 -0.0003
C12–H22 1.877 2.041 0.0745
C13–H23 2.043 2.043 0.0010

C=CCC[C@@](N)(C#N)c1ccc(N)cc1

Energy above the relaxed shape: 0.2516 hartree

atom,Fx (hartree/bohr),Fy (hartree/bohr),Fz (hartree/bohr),x (bohr),y (bohr),z (bohr)
C1,0.0543,0.0990,-0.0307,-3.198,2.381,-6.664
C2,0.0706,0.0063,0.1048,-2.903,0.046,-6.043
C3,-0.0441,0.0527,-0.0829,-1.139,-0.995,-3.512
C4,0.0171,-0.1270,-0.1401,-2.933,-1.506,-1.306
C5,0.0162,-0.0414,0.0649,-1.508,-2.574,0.639
N6,-0.0635,-0.0471,0.0403,-3.118,-3.251,2.719
C7,0.0949,-0.2195,-0.1341,-0.118,-4.799,0.142
N8,-0.0799,0.1672,0.0920,0.883,-6.843,-0.889
C9,0.0321,0.1146,0.1053,0.437,-0.887,1.477
C10,0.0263,-0.0524,-0.0747,-0.434,1.438,3.225
C11,-0.0408,-0.0272,0.0183,1.309,3.314,3.710
C12,-0.0435,0.1354,0.0792,3.893,2.720,3.279
N13,0.0846,0.0248,0.0255,5.455,4.674,4.012
C14,0.1340,-0.0350,-0.0538,4.646,0.623,2.402
C15,-0.0249,-0.0829,-0.0585,3.033,-1.040,1.422
H16,0.0122,-0.0160,0.0408,-4.190,3.123,-8.480
H17,-0.0524,-0.0294,-0.0235,-1.549,3.785,-5.784
H18,-0.0606,-0.0779,-0.0406,-4.037,-1.280,-6.614
H19,0.0091,0.0001,-0.0019,0.019,0.621,-3.034
H20,-0.0070,-0.0029,0.0312,-0.045,-2.425,-4.600
H21,-0.0613,0.1025,0.0349,-4.008,-0.154,-0.767
H22,0.0180,0.0210,0.0123,-4.333,-3.033,-2.036
H23,-0.0078,0.0077,-0.0066,-2.046,-4.078,4.117
H24,0.0538,0.0492,0.0009,-4.635,-4.729,2.326
H25,-0.0043,0.0148,0.0123,-2.453,1.355,3.407
H26,0.0151,-0.0086,-0.0117,0.614,4.960,4.808
H27,-0.0071,-0.0186,-0.0208,4.995,5.831,5.525
H28,-0.0604,0.0010,-0.0129,7.494,4.318,4.247
H29,-0.0600,-0.0140,0.0230,6.891,0.669,1.766
H30,-0.0206,0.0036,0.0070,4.066,-2.529,0.347

Bond to hydrogen, length, relaxed length, force on H away from its neighbour:
C1–H16 2.198 2.043 -0.0446
C1–H17 2.338 2.045 -0.0635
C2–H18 1.836 2.052 0.1063
C3–H19 2.045 2.061 0.0048
C3–H20 2.104 2.067 -0.0178
C4–H21 1.809 2.060 0.1234
C4–H22 2.197 2.067 -0.0302
N6–H23 1.946 1.914 -0.0123
N6–H24 2.154 1.913 -0.0718
C10–H25 2.029 2.044 0.0048
C11–H26 2.097 2.044 -0.0179
N13–H27 1.959 1.902 -0.0254
N13–H28 2.083 1.900 -0.0607
C14–H29 2.334 2.044 -0.0643
C15–H30 2.107 2.044 -0.0162